# Computed electron affinities of radicals (gas phase, 298.15 K, ±0.02 eV)

radical: anion | electron affinity (eV)
[O]P(=O)(O)Oc1cccc(Br)c1: O=P([O-])(O)Oc1cccc(Br)c1 | 4.822
C=CC(=O)[CH]C(F)(F)F: C=CC(=O)[CH-]C(F)(F)F | 2.881
[CH2]C(=O)OC=COCS: [CH2-]C(=O)OC=COCS | 2.274
CC(=O)OC=COC[S]: CC(=O)OC=COC[S-] | 2.650
COC(=O)c1cc(F)cc(C([NH])=O)n1: COC(=O)c1cc(F)cc(C([NH-])=O)n1 | 3.276
COc1cnccc1C([NH])=O: COc1cnccc1C([NH-])=O | 3.328
[CH2]C(=O)NC1CN1[N+](=O)[O-]: [CH2-]C(=O)NC1CN1[N+](=O)[O-] | 2.146
N#CC1=C[N]c2cc(CN)ccc21: N#Cc1c[n-]c2cc(CN)ccc12 | 3.281
N#Cc1c[nH]c2cc(C[NH])ccc12: N#Cc1c[nH]c2cc(C[NH-])ccc12 | 1.343